Reaction enthalpies from bond strengths (computed, isolated molecules, 298.15 K, bond dissociation enthalpies in kJ/mol, ±2 kJ/mol)

Cc1ccc(C2C=C(N(C)C)C2)cc1 + hydrogen peroxide, OO → Cc1ccc(O)cc1 + CN(C)C1=CC(O)C1: ΔH -230.2 kJ/mol
  broken: C-C in Cc1ccc(C2C=C(N(C)C)C2)cc1 399.4, O-O in hydrogen peroxide, OO 209.5
  formed: C-O in Cc1ccc(O)cc1 465.2, C-O in CN(C)C1=CC(O)C1 373.9

CC(=O)c1csc(CO)n1 + water, O → OCO + CC(=O)c1cscn1: ΔH 35.3 kJ/mol
  broken: C-C in CC(=O)c1csc(CO)n1 419.9, O-H in water, O 496.4
  formed: C-O in OCO 412.8, C-H in CC(=O)c1cscn1 468.2